Calculated electron affinities of radicals (isolated molecules, 298.15 K, ±0.5 kcal/mol)

{"radical": "Nc1scc2c1C(C#CC(F)F)CN[C](C(=O)O)C2", "anion": "Nc1scc2c1C(C#CC(F)F)CN[C-](C(=O)O)C2", "electron_affinity_kcal_per_mol": 38.9}
{"radical": "[NH]c1oc(Cl)nc1OC(N)Cl", "anion": "[NH-]c1oc(Cl)nc1OC(N)Cl", "electron_affinity_kcal_per_mol": 43.4}
{"radical": "[NH]c1scc2c1C(C#CC(F)F)CNC(C(=O)O)C2", "anion": "[NH-]c1scc2c1C(C#CC(F)F)CNC(C(=O)O)C2", "electron_affinity_kcal_per_mol": 54.8}
{"radical": "[NH]c1nsnc1O", "anion": "[NH-]c1nsnc1O", "electron_affinity_kcal_per_mol": 57.2}
{"radical": "Nc1nsnc1[O]", "anion": "Nc1nsnc1[O-]", "electron_affinity_kcal_per_mol": 59.9}
{"radical": "[NH]c1onnc1C(=O)NCCCO", "anion": "[NH-]c1onnc1C(=O)NCCCO", "electron_affinity_kcal_per_mol": 75.8}
{"radical": "[NH]c1snnc1[N+](=O)[O-]", "anion": "[NH-]c1snnc1[N+](=O)[O-]", "electron_affinity_kcal_per_mol": 84.9}